## Calculated vibrations (isolated molecules, harmonic)

### CNc1ccc2ccccc2c1, C11H11N

Vibrational wavenumbers, cm⁻¹: 85, 136, 182, 189, 231, 307, 333, 404, 430, 444, 478, 523, 544, 557, 633, 654, 724, 756, 773, 784, 819, 847, 880, 920, 962, 967, 975, 992, 1040, 1085, 1147, 1153, 1160, 1171, 1184, 1212, 1253, 1288, 1300, 1388, 1398, 1433, 1461, 1467, 1495, 1508, 1519, 1535, 1567, 1627, 1651, 1682, 2998, 3081, 3138, 3165, 3170, 3174, 3184, 3190, 3193, 3205, 3621
Zero-point energy: 5.230 eV
Entropy at 298.15 K (vibrations below 60 cm^-1 counted as 60): 400.7 J/(mol K)
Rotational constants (GHz): 2.313, 0.622, 0.492

### CNc1ccc2ccccc2c1C=O, C12H11NO

Vibrational wavenumbers, cm⁻¹: 56, 80, 119, 165, 202, 215, 225, 268, 325, 360, 395, 412, 431, 502, 525, 546, 550, 661, 664, 703, 736, 757, 778, 787, 829, 871, 874, 949, 963, 985, 993, 1008, 1056, 1081, 1118, 1156, 1167, 1185, 1201, 1215, 1246, 1288, 1316, 1381, 1399, 1406, 1448, 1465, 1478, 1486, 1502, 1526, 1561, 1568, 1627, 1650, 1665, 1690, 3020, 3022, 3078, 3147, 3174, 3176, 3186, 3207, 3218, 3222, 3479
Zero-point energy: 5.501 eV
Entropy at 298.15 K (vibrations below 60 cm^-1 counted as 60): 442.7 J/(mol K)
Rotational constants (GHz): 1.371, 0.520, 0.378

### CNc1ccc2cncnc2c1CO[C@@H]1CC[C@@H](OC)CC1, C17H23N3O2

Vibrational wavenumbers, cm⁻¹: 16, 24, 37, 67, 74, 89, 114, 139, 154, 157, 198, 208, 215, 220, 235, 248, 253, 296, 326, 354, 376, 380, 410, 425, 437, 471, 485, 504, 528, 547, 556, 570, 601, 645, 661, 701, 760, 768, 799, 812, 819, 829, 890, 898, 919, 929, 943, 953, 973, 996, 1007, 1008, 1044, 1048, 1057, 1070, 1095, 1110, 1121, 1124, 1131, 1153, 1153, 1164, 1184, 1188, 1190, 1210, 1233, 1240, 1246, 1272, 1278, 1285, 1294, 1322, 1334, 1341, 1347, 1348, 1368, 1387, 1395, 1398, 1407, 1416, 1421, 1432, 1447, 1472, 1480, 1483, 1488, 1494, 1502, 1502, 1504, 1512, 1516, 1520, 1525, 1531, 1558, 1627, 1634, 1662, 2953, 2969, 2973, 2998, 3006, 3029, 3032, 3035, 3039, 3060, 3082, 3083, 3091, 3093, 3099, 3116, 3136, 3139, 3144, 3178, 3182, 3214, 3556
Zero-point energy: 10.507 eV
Entropy at 298.15 K (vibrations below 60 cm^-1 counted as 60): 613.0 J/(mol K)
Rotational constants (GHz): 0.526, 0.126, 0.104

### CNc1ccc2ncoc2c1C(=O)[C@H]1CC[C@H]2CCC[C@@H]2C1, C18H22N2O2

Vibrational wavenumbers, cm⁻¹: 22, 48, 59, 80, 88, 103, 111, 149, 164, 181, 212, 226, 252, 262, 276, 321, 336, 357, 374, 391, 411, 443, 474, 479, 491, 510, 578, 613, 622, 627, 634, 655, 668, 713, 766, 773, 784, 789, 822, 827, 847, 857, 869, 900, 914, 930, 939, 940, 966, 971, 973, 998, 1022, 1039, 1071, 1079, 1100, 1104, 1116, 1124, 1133, 1148, 1157, 1167, 1179, 1180, 1195, 1220, 1228, 1240, 1266, 1272, 1281, 1288, 1309, 1321, 1323, 1326, 1332, 1334, 1343, 1353, 1376, 1380, 1389, 1403, 1412, 1420, 1441, 1454, 1478, 1484, 1489, 1492, 1496, 1500, 1500, 1520, 1530, 1567, 1592, 1640, 1656, 1684, 2966, 3012, 3013, 3015, 3027, 3032, 3035, 3045, 3063, 3067, 3069, 3079, 3079, 3086, 3094, 3098, 3112, 3144, 3207, 3226, 3282, 3528
Zero-point energy: 10.243 eV
Entropy at 298.15 K (vibrations below 60 cm^-1 counted as 60): 582.2 J/(mol K)
Rotational constants (GHz): 0.504, 0.181, 0.148